## Geometry and vibrations (computed, isolated molecules, Å, at the energy minimum)

### CC(=O)C/C=N/OC(=O)COC(C)=O, C8H11NO5

25
CC(=O)C/C=N/OC(=O)COC(C)=O
C 1.39 1.08 4.96
C 1.17 1.57 3.56
O 1.83 2.45 3.06
C 0.06 0.88 2.78
C -0.10 1.44 1.41
N -0.04 0.65 0.42
O -0.22 1.38 -0.78
C -0.19 0.59 -1.89
O -0.33 1.11 -2.96
C 0.02 -0.89 -1.67
O 0.05 -1.55 -2.93
C -1.16 -1.71 -3.50
C -1.02 -2.26 -4.88
O -2.19 -1.44 -2.94
H 1.59 0.01 4.96
H 2.23 1.61 5.41
H 0.49 1.25 5.56
H -0.87 1.01 3.34
H 0.25 -0.19 2.73
H -0.25 2.51 1.27
H -0.76 -1.29 -1.03
H 0.98 -1.07 -1.20
H -0.37 -3.13 -4.88
H -0.57 -1.50 -5.51
H -2.00 -2.52 -5.27

Frequencies (harmonic, cm-1): 17, 28, 39, 55, 64, 91, 98, 100, 118, 128, 198, 285, 302, 325, 328, 343, 431, 466, 481, 534, 556, 598, 618, 654, 729, 820, 832, 861, 879, 947, 969, 998, 1009, 1052, 1055, 1072, 1119, 1134, 1192, 1201, 1242, 1276, 1306, 1334, 1383, 1403, 1404, 1418, 1451, 1456, 1474, 1481, 1486, 1487, 1702, 1780, 1813, 1854, 3037, 3046, 3067, 3098, 3107, 3116, 3144, 3160, 3167, 3169, 3184
Zero-point energy: 119.8 kcal/mol
Entropy at 298.15 K (vibrations below 60 cm^-1 counted as 60): 538.3 J/(mol K)
Rotational constants (GHz): 2.117, 0.220, 0.212

### CC(=O)C/C=N\OC(=O)CS, C6H9NO3S

20
CC(=O)C/C=N\OC(=O)CS
C 2.83 -0.20 -2.59
C 1.43 -0.61 -2.23
O 0.78 -1.36 -2.93
C 0.88 -0.04 -0.94
C -0.50 -0.51 -0.64
N -1.20 -0.17 0.37
O -0.46 0.74 1.17
C -1.14 1.18 2.28
O -0.59 1.99 2.96
C -2.50 0.61 2.56
S -2.39 -1.06 3.28
H 3.10 -0.59 -3.57
H 2.92 0.89 -2.58
H 3.53 -0.58 -1.84
H 0.90 1.05 -1.00
H 1.56 -0.28 -0.12
H -0.98 -1.21 -1.32
H -3.12 0.59 1.68
H -2.95 1.24 3.33
H -2.10 -1.67 2.13

Frequencies (harmonic, cm-1): 22, 28, 60, 81, 102, 113, 137, 178, 220, 256, 282, 400, 430, 471, 500, 536, 590, 630, 685, 761, 800, 829, 846, 908, 922, 963, 973, 1017, 1063, 1103, 1163, 1192, 1222, 1274, 1282, 1318, 1374, 1405, 1430, 1457, 1474, 1486, 1700, 1781, 1832, 2716, 3043, 3047, 3076, 3109, 3116, 3169, 3178, 3200
Zero-point energy: 92.9 kcal/mol
Entropy at 298.15 K (vibrations below 60 cm^-1 counted as 60): 476.8 J/(mol K)
Rotational constants (GHz): 2.067, 0.373, 0.333

### CC(=O)C/C=N/OC(=O)C[N+](=O)[O-], C6H8N2O5

21
CC(=O)C/C=N/OC(=O)C[N+](=O)[O-]
C 0.93 -1.93 -3.29
C 0.30 -1.98 -1.92
O 0.28 -2.98 -1.25
C -0.31 -0.68 -1.42
C -0.77 -0.78 -0.01
N -0.34 0.07 0.82
O -0.90 -0.18 2.10
C -0.55 0.75 3.02
O -0.94 0.65 4.14
C 0.40 1.85 2.58
N -0.20 2.71 1.51
O -1.42 2.79 1.48
O 0.57 3.30 0.78
H 1.23 -2.92 -3.59
H 0.23 -1.50 -4.01
H 1.80 -1.27 -3.26
H 0.41 0.14 -1.52
H -1.15 -0.44 -2.07
H -1.46 -1.57 0.29
H 0.57 2.50 3.43
H 1.33 1.47 2.18

Frequencies (harmonic, cm-1): 22, 36, 44, 66, 73, 107, 116, 136, 187, 220, 300, 335, 361, 416, 454, 470, 519, 576, 600, 631, 661, 776, 815, 853, 907, 950, 952, 963, 990, 1008, 1053, 1134, 1192, 1208, 1238, 1298, 1334, 1357, 1387, 1405, 1412, 1452, 1460, 1474, 1486, 1624, 1706, 1780, 1842, 3037, 3046, 3101, 3117, 3121, 3168, 3169, 3195
Zero-point energy: 94.8 kcal/mol
Entropy at 298.15 K (vibrations below 60 cm^-1 counted as 60): 498.0 J/(mol K)
Rotational constants (GHz): 1.397, 0.383, 0.323

### CC(=O)C/C=N\OC(C)=O, C6H9NO3

19
CC(=O)C/C=N\OC(C)=O
C 2.15 1.69 2.46
C 1.39 1.84 1.17
O 1.36 2.88 0.56
C 0.66 0.60 0.69
C -0.16 0.84 -0.54
N -0.85 -0.03 -1.15
O -0.74 -1.27 -0.49
C -1.44 -2.29 -1.10
C -2.18 -1.97 -2.36
O -1.39 -3.36 -0.58
H 2.72 2.59 2.66
H 2.82 0.83 2.41
H 1.45 1.50 3.27
H 0.04 0.20 1.49
H 1.40 -0.19 0.49
H -0.18 1.83 -0.97
H -2.92 -1.20 -2.18
H -2.65 -2.89 -2.71
H -1.50 -1.58 -3.12

Frequencies (harmonic, cm-1): 31, 31, 72, 91, 104, 136, 190, 219, 244, 396, 429, 487, 498, 541, 573, 598, 668, 800, 834, 900, 920, 963, 972, 1032, 1062, 1068, 1109, 1188, 1221, 1252, 1308, 1374, 1405, 1409, 1431, 1471, 1474, 1483, 1486, 1700, 1780, 1837, 3043, 3047, 3076, 3077, 3116, 3153, 3169, 3184, 3202
Zero-point energy: 92.7 kcal/mol
Entropy at 298.15 K (vibrations below 60 cm^-1 counted as 60): 445.2 J/(mol K)
Rotational constants (GHz): 3.780, 0.521, 0.462